**Calculated deprotonation enthalpies (gas phase, 298.15 K, machine-learned potential, ±2 kJ/mol)**

CSCC(=O)COP(=O)(O)O

ion formed: atom, deprotonation enthalpy (kJ/mol)
CSCC(=O)COP(=O)([O-])O: O, 1365

CSCC(=O)CS

CSCC(=O)C[S-]: S, 1427
CS[CH-]C(=O)CS: C, 1456
CSCC(=O)[CH-]S: C, 1470